Relaxed molecules, calculated positions (Å). Atoms in the order of the SMILES, hydrogens last

Positions:
N1 1.315 -1.980 -1.377
C2 2.194 -0.978 -1.981
C3 1.400 0.245 -2.414
C4 0.512 0.833 -1.320
C5 1.194 1.067 0.011
Br6 2.721 2.290 -0.208
C7 0.273 1.654 1.074
C8 -0.859 0.715 1.404
C9 -2.168 1.009 1.029
C10 -3.207 0.128 1.320
C11 -2.944 -1.061 1.988
C12 -1.640 -1.365 2.365
C13 -0.607 -0.482 2.076
H14 1.848 -2.789 -1.086
H15 0.643 -2.309 -2.059
H16 2.933 -0.687 -1.232
H17 2.755 -1.352 -2.844
H18 0.762 -0.023 -3.260
H19 2.099 1.001 -2.774
H20 -0.312 0.146 -1.116
H21 0.076 1.773 -1.667
H22 1.645 0.146 0.372
H23 -0.122 2.606 0.717
H24 0.859 1.861 1.971
H25 -2.377 1.934 0.509
H26 -4.218 0.375 1.025
H27 -3.749 -1.746 2.215
H28 -1.429 -2.288 2.887
H29 0.404 -0.723 2.375

Bonds of each atom but hydrogen, with their lengths:
N1: C2 1.463, H14 1.012, H15 1.012
C2: N1 1.463, C3 1.521, H16 1.092, H17 1.095
C3: C2 1.521, C4 1.527, H18 1.093, H19 1.091
C4: C3 1.527, C5 1.514, H20 1.092, H21 1.093
C5: C4 1.514, Br6 1.969, C7 1.524, H22 1.087
Br6: C5 1.969
C7: C5 1.524, C8 1.507, H23 1.091, H24 1.091
C8: C7 1.507, C9 1.393, C13 1.396
C9: C8 1.393, C10 1.393, H25 1.082
C10: C9 1.393, C11 1.389, H26 1.082
C11: C10 1.389, C12 1.391, H27 1.081
C12: C11 1.391, C13 1.389, H28 1.081
C13: C8 1.396, C12 1.389, H29 1.081

Aromatic bonds: C8:C9, C8:C13, C9:C10, C10:C11, C11:C12, C12:C13

C5 [C@@H]: H22, Br6, C7 clockwise seen from C4

SMILES: NCCC[C@@H](Br)Cc1ccccc1

Positions:
C1 2.387 3.967 -0.125
S2 2.206 2.490 -1.139
C3 1.952 1.292 0.182
O4 0.752 1.468 0.908
C5 -0.394 1.097 0.185
O6 -0.447 -0.274 -0.076
C7 -0.625 -1.057 1.098
C8 -0.868 -2.482 0.651
C9 -2.135 -2.541 -0.187
C10 -1.977 -2.824 -1.652
O11 -3.213 -2.336 0.328
H12 1.502 4.114 0.489
H13 2.500 4.811 -0.799
H14 3.270 3.891 0.506
H15 2.756 1.384 0.909
H16 1.989 0.308 -0.286
H17 -1.235 1.409 0.805
H18 -0.413 1.592 -0.786
H19 -1.491 -0.689 1.657
H20 0.258 -0.990 1.736
H21 -0.007 -2.845 0.090
H22 -1.013 -3.111 1.529
H23 -1.326 -2.065 -2.085
H24 -1.488 -3.789 -1.791
H25 -2.944 -2.821 -2.145

Bonds of each atom but hydrogen, with their lengths:
C1: S2 1.801, H12 1.087, H13 1.086, H14 1.088
S2: C1 1.801, C3 1.801
C3: S2 1.801, O4 1.414, H15 1.088, H16 1.090
O4: C3 1.414, C5 1.405
C5: O4 1.405, O6 1.397, H17 1.090, H18 1.090
O6: C5 1.397, C7 1.422
C7: O6 1.422, C8 1.513, H19 1.094, H20 1.091
C8: C7 1.513, C9 1.520, H21 1.090, H22 1.090
C9: C8 1.520, C10 1.500, O11 1.212
C10: C9 1.500, H23 1.090, H24 1.091, H25 1.085
O11: C9 1.212

Double bond: C9=O11

SMILES: CSCOCOCCC(C)=O

Positions:
O1 -0.054 -1.097 2.449
C2 0.654 0.115 2.224
C3 1.687 0.002 1.135
C4 1.442 -0.004 -0.184
C5 0.163 0.072 -0.849
C6 -0.153 0.220 -2.168
C7 -1.578 0.210 -2.255
C8 -2.029 0.052 -0.988
O9 -0.988 -0.036 -0.115
H10 -0.604 -1.235 1.674
H11 1.144 0.348 3.166
H12 -0.042 0.926 1.997
H13 2.719 -0.104 1.445
H14 2.278 -0.087 -0.867
H15 0.554 0.329 -2.971
H16 -2.183 0.305 -3.138
H17 -3.010 -0.018 -0.556

Bonds of each atom but hydrogen, with their lengths:
O1: C2 1.422, H10 0.960
C2: O1 1.422, C3 1.505, H11 1.087, H12 1.093
C3: C2 1.505, C4 1.342, H13 1.083
C4: C3 1.342, C5 1.444, H14 1.083
C5: C4 1.444, C6 1.364, O9 1.369
C6: C5 1.364, C7 1.428, H15 1.075
C7: C6 1.428, C8 1.354, H16 1.075
C8: C7 1.354, O9 1.361, H17 1.074
O9: C5 1.369, C8 1.361

Double bond: C3=C4
Aromatic bonds: C5:C6, C5:O9, C6:C7, C7:C8, C8:O9

C3=C4 Z: C2 and C5 on the same side

SMILES: OC/C=C\c1ccco1

Positions:
C1 0.589 2.589 -0.700
C2 1.654 1.837 -0.433
C3 1.637 0.557 0.362
C4 0.355 0.316 1.090
C5 -0.603 -0.570 0.766
C6 -0.563 -1.447 -0.384
C7 -1.524 -2.341 -0.688
C8 -2.688 -2.513 0.122
N9 -3.633 -2.654 0.778
H10 -0.398 2.322 -0.346
H11 0.682 3.492 -1.284
H12 2.624 2.138 -0.812
H13 2.449 0.597 1.093
H14 1.883 -0.276 -0.301
H15 0.185 0.939 1.961
H16 -1.481 -0.640 1.397
H17 0.281 -1.380 -1.058
H18 -1.451 -2.966 -1.565

Bonds of each atom but hydrogen, with their lengths:
C1: C2 1.331, H10 1.082, H11 1.079
C2: C1 1.331, C3 1.507, H12 1.084
C3: C2 1.507, C4 1.494, H13 1.093, H14 1.093
C4: C3 1.494, C5 1.345, H15 1.084
C5: C4 1.345, C6 1.447, H16 1.083
C6: C5 1.447, C7 1.347, H17 1.082
C7: C6 1.347, C8 1.428, H18 1.079
C8: C7 1.428, N9 1.159
N9: C8 1.159

Double bonds: C1=C2, C4=C5, C6=C7
Triple bond: C8#N9

C4=C5 Z: C3 and C6 on the same side
C6=C7 Z: C5 and C8 on the same side

SMILES: C=CC/C=C\C=C/C#N

Positions:
N1 3.719 1.752 -2.079
C2 2.786 1.345 -1.527
C3 1.630 0.847 -0.840
C4 1.690 -0.375 -0.167
C5 0.583 -0.855 0.512
C6 -0.602 -0.120 0.491
N7 -1.739 -0.540 1.222
N8 -2.316 -1.788 0.970
O9 -3.490 -1.874 1.277
O10 -1.606 -2.664 0.527
C11 -0.667 1.097 -0.182
C12 0.449 1.587 -0.842
H13 2.612 -0.938 -0.162
H14 0.630 -1.787 1.049
H15 -2.494 0.124 1.309
H16 -1.592 1.660 -0.195
H17 0.404 2.531 -1.364

Bonds of each atom but hydrogen, with their lengths:
N1: C2 1.158
C2: N1 1.158, C3 1.434
C3: C2 1.434, C4 1.396, C12 1.394
C4: C3 1.396, C5 1.385, H13 1.080
C5: C4 1.385, C6 1.395, H14 1.077
C6: C5 1.395, N7 1.415, C11 1.392
N7: C6 1.415, N8 1.398, H15 1.009
N8: N7 1.398, O9 1.217, O10 1.211
O9: N8 1.217
O10: N8 1.211
C11: C6 1.392, C12 1.386, H16 1.083
C12: C3 1.394, C11 1.386, H17 1.080

Double bond: N8=O9
Triple bond: N1#C2
Aromatic bonds: C3:C4, C3:C12, C4:C5, C5:C6, C6:C11, C11:C12

SMILES: N#Cc1ccc(N[N+](=O)[O-])cc1

Positions:
C1 2.079 -2.010 0.501
S2 1.616 -0.317 0.329
O3 2.719 0.404 -0.230
O4 1.058 0.108 1.588
C5 0.287 -0.358 -0.861
C6 -0.164 1.045 -1.141
C7 -1.225 1.622 -0.560
B8 -2.194 0.953 0.489
O9 -3.548 1.069 0.357
O10 -1.760 0.233 1.546
H11 2.863 -2.026 1.254
H12 2.459 -2.374 -0.449
H13 1.220 -2.583 0.839
H14 0.688 -0.839 -1.753
H15 -0.500 -0.971 -0.425
H16 0.443 1.593 -1.850
H17 -1.436 2.640 -0.877
H18 -3.805 1.554 -0.426
H19 -0.801 0.256 1.667

Bonds of each atom but hydrogen, with their lengths:
C1: S2 1.764, H11 1.087, H12 1.086, H13 1.086
S2: C1 1.764, O3 1.431, O4 1.441, C5 1.784
O3: S2 1.431
O4: S2 1.441
C5: S2 1.784, C6 1.500, H14 1.090, H15 1.089
C6: C5 1.500, C7 1.340, H16 1.082
C7: C6 1.340, B8 1.577, H17 1.087
B8: C7 1.577, O9 1.365, O10 1.351
O9: B8 1.365, H18 0.956
O10: B8 1.351, H19 0.967

Double bonds: S2=O3, S2=O4, C6=C7

C6=C7 Z: C5 and B8 on the same side

SMILES: CS(=O)(=O)C/C=C\B(O)O